Conformers (calculated, isolated molecules, atoms numbered as in the SMILES, hydrogens last, machine-learned potential, ±0.1 kcal/mol)

COC(=O)CC(O)(O)c1ccc(F)cc1:

conformer	shape	relative energy (kcal/mol)
1	C1-O2-C3-O4 0°; O2-C3-C5-C6 -136°; C3-C5-C6-O7 61°; C5-C6-O7-H21 -173°; C5-C6-O8-H22 44°; hydrogen bond O8-H···O4 1.91 Å	0.00
2	C1-O2-C3-O4 0°; O2-C3-C5-C6 142°; C3-C5-C6-O7 -62°; C5-C6-O7-H21 174°; C5-C6-O8-H22 -46°; hydrogen bond O8-H···O4 1.90 Å	0.01
3	C1-O2-C3-O4 0°; O2-C3-C5-C6 -180°; C3-C5-C6-O7 62°; C5-C6-O7-H21 -61°; C5-C6-O8-H22 60°; hydrogen bond O7-H···O4 2.17 Å; hydrogen bond O8-H···O4 2.15 Å	2.08
4	C1-O2-C3-O4 0°; O2-C3-C5-C6 139°; C3-C5-C6-O7 177°; C5-C6-O7-H21 -176°; C5-C6-O8-H22 -40°; hydrogen bond O8-H···O4 1.92 Å	2.63
5	C1-O2-C3-O4 0°; O2-C3-C5-C6 -135°; C3-C5-C6-O7 -61°; C5-C6-O7-H21 38°; C5-C6-O8-H22 174°; hydrogen bond O7-H···O4 1.93 Å	2.65

CC(C)c1cc(S)cc(C#N)c1:

conformer	shape	relative energy (kcal/mol)
1	C1-C2-C4-C5 119°; C5-C6-S7-H21 -1°	0.00
2	C1-C2-C4-C5 -64°; C5-C6-S7-H21 -1°	0.05

C=C/C=C/c1cccc(C(F)F)c1:

conformer	shape	relative energy (kcal/mol)
1	C1-C2-C3-C4 -180°; C3-C4-C5-C6 172°; C8-C9-C10-F11 -156°	0.00
2	C1-C2-C3-C4 -180°; C3-C4-C5-C6 4°; C8-C9-C10-F11 -149°	0.06
3	C1-C2-C3-C4 -31°; C3-C4-C5-C6 165°; C8-C9-C10-F11 -154°	3.13
4	C1-C2-C3-C4 -30°; C3-C4-C5-C6 -15°; C8-C9-C10-F11 -154°	3.20

CC(=O)N/C(=C/CC(=O)O)C1CC1:

conformer	shape	relative energy (kcal/mol)
1	C1-C2-N4-C5 176°; C2-N4-C5-C6 10°; C5-C6-C7-C8 -106°; C6-C7-C8-O9 23°; C7-C8-O10-H21 -177°	0.00
2	C1-C2-N4-C5 -178°; C2-N4-C5-C6 -4°; C5-C6-C7-C8 76°; C6-C7-C8-O9 -23°; C7-C8-O10-H21 177°	0.50
3	C1-C2-N4-C5 177°; C2-N4-C5-C6 5°; C5-C6-C7-C8 -121°; C6-C7-C8-O9 -98°; C7-C8-O10-H21 -178°	0.53
4	C1-C2-N4-C5 178°; C2-N4-C5-C6 2°; C5-C6-C7-C8 -97°; C6-C7-C8-O9 -103°; C7-C8-O10-H21 -178°	0.77
5	C1-C2-N4-C5 -179°; C2-N4-C5-C6 141°; C5-C6-C7-C8 -110°; C6-C7-C8-O9 3°; C7-C8-O10-H21 -180°	1.36

CC(=O)N/C(=C\CC(=O)O)C1CC1:

conformer	shape	relative energy (kcal/mol)
1	C1-C2-N4-C5 178°; C2-N4-C5-C6 150°; C5-C6-C7-C8 76°; C6-C7-C8-O9 -81°; C7-C8-O10-H21 -177°; hydrogen bond N4-H···O9 2.02 Å	0.00
2	C1-C2-N4-C5 169°; C2-N4-C5-C6 65°; C5-C6-C7-C8 -122°; C6-C7-C8-O9 -110°; C7-C8-O10-H21 4°; hydrogen bond O10-H···O3 1.74 Å	0.01
3	C1-C2-N4-C5 -179°; C2-N4-C5-C6 -155°; C5-C6-C7-C8 -77°; C6-C7-C8-O9 80°; C7-C8-O10-H21 177°; hydrogen bond N4-H···O9 2.01 Å	0.56
4	C1-C2-N4-C5 -177°; C2-N4-C5-C6 -145°; C5-C6-C7-C8 -88°; C6-C7-C8-O9 -101°; C7-C8-O10-H21 -177°	1.67

CCOc1ccc(S(=O)(=O)c2ccc(N)c(OCC)c2)o1:

conformer	shape	relative energy (kcal/mol)
1	C1-C2-O3-C4 -79°; C2-O3-C4-C5 -2°; C6-C7-S8-O9 -133°; C7-S8-C11-C12 -94°; C13-C14-N15-H31 -162°	0.00
2	C1-C2-O3-C4 67°; C2-O3-C4-C5 -155°; C6-C7-S8-O9 2°; C7-S8-C11-C12 -95°; C13-C14-N15-H31 26°	0.82
3	C1-C2-O3-C4 -180°; C2-O3-C4-C5 0°; C6-C7-S8-O9 135°; C7-S8-C11-C12 -91°; C13-C14-N15-H31 25°	1.65
4	C1-C2-O3-C4 67°; C2-O3-C4-C5 -155°; C6-C7-S8-O9 -124°; C7-S8-C11-C12 91°; C13-C14-N15-H31 26°	2.33
5	C1-C2-O3-C4 178°; C2-O3-C4-C5 -178°; C6-C7-S8-O9 -115°; C7-S8-C11-C12 88°; C13-C14-N15-H31 -163°	2.50